## Calculated reaction enthalpies from bond strengths (isolated molecules, 298.15 K, bond dissociation enthalpies in kcal/mol, machine-learned potential, ±0.5 kcal/mol)

O=C1CCC(S)N1 + O -> O=C1CCC(O)N1 + S: ΔH 2.8 kcal/mol
  broken: C-S in O=C1CCC(S)N1 68.8, O-H in O 118.6
  formed: C-O in O=C1CCC(O)N1 93.7, S-H in S 90.9

ON=Cc1ccc(F)cc1 + F -> ON=CF + Fc1ccccc1: ΔH 16.0 kcal/mol
  broken: C-C in ON=Cc1ccc(F)cc1 112.9, F-H in F 136.3
  formed: C-F in ON=CF 119.5, C-H in Fc1ccccc1 113.7

C=CC(O)C(=O)OCC=O + CCl -> C=CC(O)C(=O)OC + O=CCCl: ΔH 0.9 kcal/mol
  broken: O-C in C=CC(O)C(=O)OCC=O 82.8, C-Cl in CCl 83.6
  formed: O-C in C=CC(O)C(=O)OC 90.9, C-Cl in O=CCCl 74.6

[N-]=[N+]=CC1CCCC(C(N)=O)C1 + CCl -> CC=[N+]=[N-] + NC(=O)C1CCCC(Cl)C1: ΔH -3.4 kcal/mol
  broken: C-C in [N-]=[N+]=CC1CCCC(C(N)=O)C1 85.3, C-Cl in CCl 83.6
  formed: C-C in CC=[N+]=[N-] 86.1, C-Cl in NC(=O)C1CCCC(Cl)C1 86.2

C#CCC(=O)c1cccc(O)c1 + O -> OO + C#CCC(=O)c1ccccc1: ΔH 67.7 kcal/mol
  broken: O-C in C#CCC(=O)c1cccc(O)c1 112.0, O-H in O 118.6
  formed: O-O in OO 50.1, C-H in C#CCC(=O)c1ccccc1 112.8

Clc1ccc(Cl)nc1 + CCl -> Cc1ccc(Cl)nc1 + ClCl: ΔH 17.6 kcal/mol
  broken: C-Cl in Clc1ccc(Cl)nc1 96.8, C-Cl in CCl 83.6
  formed: C-C in Cc1ccc(Cl)nc1 105.0, Cl-Cl in ClCl 57.8

ON=Cc1ccon1 + Cl -> ON=Cc1cc(Cl)on1 + [H][H]: ΔH 18.3 kcal/mol
  broken: C-H in ON=Cc1ccon1 119.1, Cl-H in Cl 103.0
  formed: C-Cl in ON=Cc1cc(Cl)on1 99.7, H-H in [H][H] 104.1